Enthalpies of homolysis (computed, gas phase, 298.15 K, from a machine-learned potential, ±0.5 kcal/mol):

C1=C(C2CO2)C1

{"bond": "C-H", "radicals_formed": "C1=C([C]2CO2)C1 + [H] (hydrogen atom)", "enthalpy_of_homolysis_kcal_per_mol": 92.6}
{"bond": "C-H", "radicals_formed": "[CH]1C=C1C1CO1 + [H] (hydrogen atom)", "enthalpy_of_homolysis_kcal_per_mol": 99.7}
{"bond": "C-H", "radicals_formed": "[CH]1OC1C1=CC1 + [H] (hydrogen atom)", "enthalpy_of_homolysis_kcal_per_mol": 103.5}
{"bond": "C-C", "radicals_formed": "[C]1=CC1 + [CH]1CO1", "enthalpy_of_homolysis_kcal_per_mol": 106.7}
{"bond": "C-H", "radicals_formed": "[C]1=C(C2CO2)C1 + [H] (hydrogen atom)", "enthalpy_of_homolysis_kcal_per_mol": 109.5}

O=CCNc1cccc(Cc2ccccc2)c1

{"bond": "C-N", "radicals_formed": "[CH2]C=O + [NH]c1cccc(Cc2ccccc2)c1", "enthalpy_of_homolysis_kcal_per_mol": 66.8}
{"bond": "C-H", "radicals_formed": "O=C[CH]Nc1cccc(Cc2ccccc2)c1 + [H] (hydrogen atom)", "enthalpy_of_homolysis_kcal_per_mol": 73.9}
{"bond": "C-C", "radicals_formed": "[CH]=O (formyl radical) + [CH2]Nc1cccc(Cc2ccccc2)c1", "enthalpy_of_homolysis_kcal_per_mol": 75.4}
{"bond": "C-H", "radicals_formed": "O=CCNc1cccc([CH]c2ccccc2)c1 + [H] (hydrogen atom)", "enthalpy_of_homolysis_kcal_per_mol": 83.1}
{"bond": "N-H", "radicals_formed": "O=CC[N]c1cccc(Cc2ccccc2)c1 + [H] (hydrogen atom)", "enthalpy_of_homolysis_kcal_per_mol": 89.5}
{"bond": "C-H", "radicals_formed": "O=[C]CNc1cccc(Cc2ccccc2)c1 + [H] (hydrogen atom)", "enthalpy_of_homolysis_kcal_per_mol": 90.2}
{"bond": "C-C", "radicals_formed": "O=CCNc1c[c]ccc1 + [CH2]c1ccccc1 (benzyl radical)", "enthalpy_of_homolysis_kcal_per_mol": 90.8}
{"bond": "C-C", "radicals_formed": "[CH2]c1cccc(NCC=O)c1 + [c]1ccccc1 (phenyl radical)", "enthalpy_of_homolysis_kcal_per_mol": 90.9}
{"bond": "C-N", "radicals_formed": "[NH]CC=O + [c]1cccc(Cc2ccccc2)c1", "enthalpy_of_homolysis_kcal_per_mol": 101.6}
{"bond": "C-H", "radicals_formed": "O=CCNc1c[c]cc(Cc2ccccc2)c1 + [H] (hydrogen atom)", "enthalpy_of_homolysis_kcal_per_mol": 112.4}
{"bond": "C-H", "radicals_formed": "O=CCNc1cccc(Cc2c[c]ccc2)c1 + [H] (hydrogen atom)", "enthalpy_of_homolysis_kcal_per_mol": 112.4}
{"bond": "C-H", "radicals_formed": "O=CCNc1cccc(Cc2[c]cccc2)c1 + [H] (hydrogen atom)", "enthalpy_of_homolysis_kcal_per_mol": 112.5}
{"bond": "C-H", "radicals_formed": "O=CCNc1cccc(Cc2cc[c]cc2)c1 + [H] (hydrogen atom)", "enthalpy_of_homolysis_kcal_per_mol": 112.8}
{"bond": "C-H", "radicals_formed": "O=CCNc1[c]c(Cc2ccccc2)ccc1 + [H] (hydrogen atom)", "enthalpy_of_homolysis_kcal_per_mol": 113.0}
{"bond": "C-H", "radicals_formed": "O=CCNc1[c]ccc(Cc2ccccc2)c1 + [H] (hydrogen atom)", "enthalpy_of_homolysis_kcal_per_mol": 113.3}
{"bond": "C-H", "radicals_formed": "O=CCNc1cc[c]c(Cc2ccccc2)c1 + [H] (hydrogen atom)", "enthalpy_of_homolysis_kcal_per_mol": 113.8}

CSc1cccc(C(=O)OCC=O)c1

{"bond": "C-S", "radicals_formed": "[CH3] (methyl radical) + O=CCOC(=O)c1cccc([S])c1", "enthalpy_of_homolysis_kcal_per_mol": 68.4}
{"bond": "C-O", "radicals_formed": "CSc1cccc(C([O])=O)c1 + [CH2]C=O", "enthalpy_of_homolysis_kcal_per_mol": 79.8}
{"bond": "C-C", "radicals_formed": "[CH2]OC(=O)c1cccc(SC)c1 + [CH]=O (formyl radical)", "enthalpy_of_homolysis_kcal_per_mol": 80.4}
{"bond": "C-S", "radicals_formed": "C[S] + O=CCOC(=O)c1c[c]ccc1", "enthalpy_of_homolysis_kcal_per_mol": 86.9}
{"bond": "C-H", "radicals_formed": "CSc1cccc(C(=O)O[CH]C=O)c1 + [H] (hydrogen atom)", "enthalpy_of_homolysis_kcal_per_mol": 87.7}
{"bond": "C-H", "radicals_formed": "CSc1cccc(C(=O)OC[C]=O)c1 + [H] (hydrogen atom)", "enthalpy_of_homolysis_kcal_per_mol": 89.4}
{"bond": "C-H", "radicals_formed": "[CH2]Sc1cccc(C(=O)OCC=O)c1 + [H] (hydrogen atom)", "enthalpy_of_homolysis_kcal_per_mol": 94.4}
{"bond": "C-O", "radicals_formed": "CSc1cccc([C]=O)c1 + [O]CC=O", "enthalpy_of_homolysis_kcal_per_mol": 100.0}
{"bond": "C-C", "radicals_formed": "CSc1c[c]ccc1 + O=[C]OCC=O", "enthalpy_of_homolysis_kcal_per_mol": 109.3}
{"bond": "C-H", "radicals_formed": "CSc1c[c]cc(C(=O)OCC=O)c1 + [H] (hydrogen atom)", "enthalpy_of_homolysis_kcal_per_mol": 112.9}
{"bond": "C-H", "radicals_formed": "CSc1[c]c(C(=O)OCC=O)ccc1 + [H] (hydrogen atom)", "enthalpy_of_homolysis_kcal_per_mol": 113.3}
{"bond": "C-H", "radicals_formed": "CSc1[c]ccc(C(=O)OCC=O)c1 + [H] (hydrogen atom)", "enthalpy_of_homolysis_kcal_per_mol": 113.4}
{"bond": "C-H", "radicals_formed": "CSc1cc[c]c(C(=O)OCC=O)c1 + [H] (hydrogen atom)", "enthalpy_of_homolysis_kcal_per_mol": 114.4}

NC(=O)COC(=O)NCF

{"bond": "C-C", "radicals_formed": "N[C]=O + [CH2]OC(=O)NCF", "enthalpy_of_homolysis_kcal_per_mol": 86.0}
{"bond": "C-O", "radicals_formed": "[CH2]C(N)=O + [O]C(=O)NCF", "enthalpy_of_homolysis_kcal_per_mol": 86.1}
{"bond": "C-H", "radicals_formed": "NC(=O)[CH]OC(=O)NCF + [H] (hydrogen atom)", "enthalpy_of_homolysis_kcal_per_mol": 94.5}
{"bond": "C-O", "radicals_formed": "NC(=O)C[O] + O=[C]NCF", "enthalpy_of_homolysis_kcal_per_mol": 98.7}
{"bond": "C-H", "radicals_formed": "NC(=O)COC(=O)N[CH]F + [H] (hydrogen atom)", "enthalpy_of_homolysis_kcal_per_mol": 100.2}
{"bond": "C-N", "radicals_formed": "[NH2] (amino radical) + O=[C]COC(=O)NCF", "enthalpy_of_homolysis_kcal_per_mol": 100.5}
{"bond": "C-N", "radicals_formed": "NC(=O)CO[C]=O + [NH]CF", "enthalpy_of_homolysis_kcal_per_mol": 102.0}
{"bond": "C-N", "radicals_formed": "[NH]C(=O)OCC(N)=O + [CH2]F", "enthalpy_of_homolysis_kcal_per_mol": 102.1}
{"bond": "C-F", "radicals_formed": "[CH2]NC(=O)OCC(N)=O + [F] (fluorine atom)", "enthalpy_of_homolysis_kcal_per_mol": 110.1}
{"bond": "N-H", "radicals_formed": "NC(=O)COC(=O)[N]CF + [H] (hydrogen atom)", "enthalpy_of_homolysis_kcal_per_mol": 111.0}
{"bond": "N-H", "radicals_formed": "[NH]C(=O)COC(=O)NCF + [H] (hydrogen atom)", "enthalpy_of_homolysis_kcal_per_mol": 113.4}

COC(=O)c1ccc([N+](=O)[O-])c(C(C)C)c1

{"bond": "C-N", "radicals_formed": "COC(=O)c1cc[c]c(C(C)C)c1 + O=[N+][O-]", "enthalpy_of_homolysis_kcal_per_mol": 69.3}
{"bond": "C-C", "radicals_formed": "C[CH]c1cc(C(=O)OC)ccc1[N+](=O)[O-] + [CH3] (methyl radical)", "enthalpy_of_homolysis_kcal_per_mol": 77.0}
{"bond": "C-H", "radicals_formed": "COC(=O)c1ccc([N+](=O)[O-])c([C](C)C)c1 + [H] (hydrogen atom)", "enthalpy_of_homolysis_kcal_per_mol": 88.6}
{"bond": "C-O", "radicals_formed": "[CH3] (methyl radical) + CC(C)c1cc(C([O])=O)ccc1[N+](=O)[O-]", "enthalpy_of_homolysis_kcal_per_mol": 88.7}
{"bond": "C-H", "radicals_formed": "[CH2]OC(=O)c1ccc([N+](=O)[O-])c(C(C)C)c1 + [H] (hydrogen atom)", "enthalpy_of_homolysis_kcal_per_mol": 99.5}
{"bond": "C-O", "radicals_formed": "C[O] (methoxy radical) + CC(C)c1cc([C]=O)ccc1[N+](=O)[O-]", "enthalpy_of_homolysis_kcal_per_mol": 101.5}
{"bond": "C-C", "radicals_formed": "COC(=O)c1c[c]c([N+](=O)[O-])cc1 + C[CH]C (isopropyl radical)", "enthalpy_of_homolysis_kcal_per_mol": 101.5}
{"bond": "C-H", "radicals_formed": "[CH2]C(C)c1cc(C(=O)OC)ccc1[N+](=O)[O-] + [H] (hydrogen atom)", "enthalpy_of_homolysis_kcal_per_mol": 101.6}
{"bond": "C-C", "radicals_formed": "CO[C]=O + CC(C)c1c[c]ccc1[N+](=O)[O-]", "enthalpy_of_homolysis_kcal_per_mol": 107.5}
{"bond": "C-H", "radicals_formed": "COC(=O)c1[c]c(C(C)C)c([N+](=O)[O-])cc1 + [H] (hydrogen atom)", "enthalpy_of_homolysis_kcal_per_mol": 113.1}
{"bond": "C-H", "radicals_formed": "COC(=O)c1[c]cc([N+](=O)[O-])c(C(C)C)c1 + [H] (hydrogen atom)", "enthalpy_of_homolysis_kcal_per_mol": 114.7}
{"bond": "C-H", "radicals_formed": "COC(=O)c1c[c]c([N+](=O)[O-])c(C(C)C)c1 + [H] (hydrogen atom)", "enthalpy_of_homolysis_kcal_per_mol": 115.3}

COCCC(=S)OCO

{"bond": "C-O", "radicals_formed": "COCCC([O])=S + [CH2]O", "enthalpy_of_homolysis_kcal_per_mol": 68.3}
{"bond": "C-C", "radicals_formed": "[CH2]OC + [CH2]C(=S)OCO", "enthalpy_of_homolysis_kcal_per_mol": 76.1}
{"bond": "C-O", "radicals_formed": "[CH3] (methyl radical) + [O]CCC(=S)OCO", "enthalpy_of_homolysis_kcal_per_mol": 84.6}
{"bond": "C-O", "radicals_formed": "C[O] (methoxy radical) + [CH2]CC(=S)OCO", "enthalpy_of_homolysis_kcal_per_mol": 86.4}
{"bond": "C-H", "radicals_formed": "COC[CH]C(=S)OCO + [H] (hydrogen atom)", "enthalpy_of_homolysis_kcal_per_mol": 88.3}
{"bond": "C-C", "radicals_formed": "[CH2]COC + OCO[C]=S", "enthalpy_of_homolysis_kcal_per_mol": 91.0}
{"bond": "C-O", "radicals_formed": "COCC[C]=S + [O]CO", "enthalpy_of_homolysis_kcal_per_mol": 95.0}
{"bond": "C-H", "radicals_formed": "CO[CH]CC(=S)OCO + [H] (hydrogen atom)", "enthalpy_of_homolysis_kcal_per_mol": 95.2}
{"bond": "C-H", "radicals_formed": "[CH2]OCCC(=S)OCO + [H] (hydrogen atom)", "enthalpy_of_homolysis_kcal_per_mol": 96.7}
{"bond": "C-H", "radicals_formed": "COCCC(=S)O[CH]O + [H] (hydrogen atom)", "enthalpy_of_homolysis_kcal_per_mol": 98.6}
{"bond": "C-O", "radicals_formed": "[CH2]OC(=S)CCOC + [OH] (hydroxyl radical)", "enthalpy_of_homolysis_kcal_per_mol": 100.7}
{"bond": "O-H", "radicals_formed": "COCCC(=S)OC[O] + [H] (hydrogen atom)", "enthalpy_of_homolysis_kcal_per_mol": 103.8}

CSc1cnccc1C(C)(C)C

{"bond": "C-S", "radicals_formed": "[CH3] (methyl radical) + CC(C)(C)c1ccncc1[S]", "enthalpy_of_homolysis_kcal_per_mol": 66.6}
{"bond": "C-C", "radicals_formed": "CSc1cnccc1[C](C)C + [CH3] (methyl radical)", "enthalpy_of_homolysis_kcal_per_mol": 76.0}
{"bond": "C-S", "radicals_formed": "C[S] + CC(C)(C)c1[c]cncc1", "enthalpy_of_homolysis_kcal_per_mol": 81.5}
{"bond": "C-H", "radicals_formed": "[CH2]Sc1cnccc1C(C)(C)C + [H] (hydrogen atom)", "enthalpy_of_homolysis_kcal_per_mol": 93.8}
{"bond": "C-C", "radicals_formed": "CSc1[c]ccnc1 + C[C](C)C (tert-butyl radical)", "enthalpy_of_homolysis_kcal_per_mol": 94.6}
{"bond": "C-H", "radicals_formed": "[CH2]C(C)(C)c1ccncc1SC + [H] (hydrogen atom)", "enthalpy_of_homolysis_kcal_per_mol": 100.7}
{"bond": "C-H", "radicals_formed": "CSc1[c]nccc1C(C)(C)C + [H] (hydrogen atom)", "enthalpy_of_homolysis_kcal_per_mol": 105.0}
{"bond": "C-H", "radicals_formed": "CSc1cn[c]cc1C(C)(C)C + [H] (hydrogen atom)", "enthalpy_of_homolysis_kcal_per_mol": 107.7}
{"bond": "C-H", "radicals_formed": "CSc1cnc[c]c1C(C)(C)C + [H] (hydrogen atom)", "enthalpy_of_homolysis_kcal_per_mol": 110.7}

CC(C)C=Cc1ccccc1

{"bond": "C-C", "radicals_formed": "[CH3] (methyl radical) + C[CH]C=Cc1ccccc1", "enthalpy_of_homolysis_kcal_per_mol": 69.5}
{"bond": "C-H", "radicals_formed": "C[C](C)C=Cc1ccccc1 + [H] (hydrogen atom)", "enthalpy_of_homolysis_kcal_per_mol": 78.6}
{"bond": "C-C", "radicals_formed": "C[CH]C (isopropyl radical) + [CH]=Cc1ccccc1", "enthalpy_of_homolysis_kcal_per_mol": 99.4}
{"bond": "C-H", "radicals_formed": "[CH2]C(C)C=Cc1ccccc1 + [H] (hydrogen atom)", "enthalpy_of_homolysis_kcal_per_mol": 102.5}
{"bond": "C-H", "radicals_formed": "CC(C)C=[C]c1ccccc1 + [H] (hydrogen atom)", "enthalpy_of_homolysis_kcal_per_mol": 103.2}
{"bond": "C-H", "radicals_formed": "CC(C)[C]=Cc1ccccc1 + [H] (hydrogen atom)", "enthalpy_of_homolysis_kcal_per_mol": 108.1}
{"bond": "C-H", "radicals_formed": "CC(C)C=Cc1c[c]ccc1 + [H] (hydrogen atom)", "enthalpy_of_homolysis_kcal_per_mol": 112.4}
{"bond": "C-H", "radicals_formed": "CC(C)C=Cc1[c]cccc1 + [H] (hydrogen atom)", "enthalpy_of_homolysis_kcal_per_mol": 112.8}
{"bond": "C-H", "radicals_formed": "CC(C)C=Cc1cc[c]cc1 + [H] (hydrogen atom)", "enthalpy_of_homolysis_kcal_per_mol": 112.9}
{"bond": "C-C", "radicals_formed": "[CH]=CC(C)C + [c]1ccccc1 (phenyl radical)", "enthalpy_of_homolysis_kcal_per_mol": 116.4}